Conformers (computed, isolated molecules, atoms numbered as in the SMILES, hydrogens last, ±0.1 kcal/mol):

**Cc1nnc(C(N)=O)nc1C(N)=O**

conformer: shape, ΔE (kcal/mol)
1: N4-C5-C6-N7 0°; C5-C6-N7-H17 179°; N9-C10-C11-N12 -1°; C10-C11-N12-H19 1°, 0.00
2: N4-C5-C6-N7 -174°; C5-C6-N7-H17 3°; N9-C10-C11-N12 10°; C10-C11-N12-H19 -3°, 4.97

**Cc1nnc([C@H](NC(=O)CC#N)NC(=O)N[C@H]2CCC[C@H](Cl)N2)s1**

1: N4-C5-C6-N7 1°; C5-C6-N7-C8 166°; C6-N7-C8-O9 5°; N7-C8-C10-C11 -122°; C5-C6-N13-C14 -89°; N16 on C17 equatorial; Cl22 on C21 axial, 0.00
2: N4-C5-C6-N7 120°; C5-C6-N7-C8 86°; C6-N7-C8-O9 -15°; N7-C8-C10-C11 143°; C5-C6-N13-C14 -156°; N16 on C17 equatorial; Cl22 on C21 axial; hydrogen bond N13-H···N4 2.13 Å, 0.19
3: N4-C5-C6-N7 121°; C5-C6-N7-C8 86°; C6-N7-C8-O9 -9°; N7-C8-C10-C11 7°; C5-C6-N13-C14 -149°; N16 on C17 axial; Cl22 on C21 equatorial; hydrogen bond N13-H···N4 2.13 Å, 0.70
4: N4-C5-C6-N7 129°; C5-C6-N7-C8 138°; C6-N7-C8-O9 163°; N7-C8-C10-C11 -54°; C5-C6-N13-C14 -151°; N16 on C17 axial; Cl22 on C21 equatorial; hydrogen bond N13-H···N4 2.11 Å, 1.65
5: N4-C5-C6-N7 10°; C5-C6-N7-C8 152°; C6-N7-C8-O9 8°; N7-C8-C10-C11 -149°; C5-C6-N13-C14 -78°, 6.84

**Cc1nnc([C@H](NC(=O)CC#N)NC(=O)N[C@H]2CCC[C@@H](Cl)N2)s1**

1: N4-C5-C6-N7 -13°; C5-C6-N7-C8 163°; C6-N7-C8-O9 1°; N7-C8-C10-C11 -116°; C5-C6-N13-C14 60°; N16 on C17 equatorial; Cl22 on C21 equatorial; hydrogen bond N13-H···N23 2.01 Å, 0.00
2: N4-C5-C6-N7 124°; C5-C6-N7-C8 84°; C6-N7-C8-O9 -10°; N7-C8-C10-C11 0°; C5-C6-N13-C14 -141°; N16 on C17 equatorial; Cl22 on C21 equatorial; hydrogen bond N13-H···N23 2.04 Å, 0.63
3: N4-C5-C6-N7 2°; C5-C6-N7-C8 170°; C6-N7-C8-O9 5°; N7-C8-C10-C11 149°; C5-C6-N13-C14 -83°; N16 on C17 equatorial; Cl22 on C21 equatorial; hydrogen bond N7-H···N4 2.08 Å, 5.15
4: N4-C5-C6-N7 10°; C5-C6-N7-C8 166°; C6-N7-C8-O9 -178°; N7-C8-C10-C11 -168°; C5-C6-N13-C14 -116°; N16 on C17 equatorial; Cl22 on C21 equatorial; hydrogen bond N13-H···N23 2.04 Å, 6.76

**Cc1nnc([C@H](NC(=O)CC#N)NC(=O)N[C@@H]2CCC[C@H](Cl)N2)s1**

1: N4-C5-C6-N7 102°; C5-C6-N7-C8 132°; C6-N7-C8-O9 -5°; N7-C8-C10-C11 9°; C5-C6-N13-C14 175°; hydrogen bond N16-H···O9 2.04 Å, 0.00
2: N4-C5-C6-N7 136°; C5-C6-N7-C8 -60°; C6-N7-C8-O9 19°; N7-C8-C10-C11 67°; C5-C6-N13-C14 -177°, 5.63
3: N4-C5-C6-N7 121°; C5-C6-N7-C8 84°; C6-N7-C8-O9 -11°; N7-C8-C10-C11 -160°; C5-C6-N13-C14 -148°; hydrogen bond N13-H···N4 2.12 Å, 6.50
4: N4-C5-C6-N7 36°; C5-C6-N7-C8 106°; C6-N7-C8-O9 9°; N7-C8-C10-C11 -171°; C5-C6-N13-C14 -163°; N16 on C17 equatorial; Cl22 on C21 equatorial, 7.64
5: N4-C5-C6-N7 122°; C5-C6-N7-C8 86°; C6-N7-C8-O9 -14°; N7-C8-C10-C11 143°; C5-C6-N13-C14 -153°; hydrogen bond N13-H···N4 2.12 Å, 7.83

**Cc1nnc([C@H](NC(=O)CC#N)NC(=O)N[C@@H]2CCC[C@@H](Cl)N2)s1**

1: N4-C5-C6-N7 -29°; C5-C6-N7-C8 -63°; C6-N7-C8-O9 -9°; N7-C8-C10-C11 6°; C5-C6-N13-C14 -151°; N16 on C17 equatorial; Cl22 on C21 axial; hydrogen bond N13-H···O9 2.20 Å, 0.00
2: N4-C5-C6-N7 -4°; C5-C6-N7-C8 139°; C6-N7-C8-O9 6°; N7-C8-C10-C11 -1°; C5-C6-N13-C14 -163°; N16 on C17 equatorial; Cl22 on C21 axial; hydrogen bond N16-H···O9 1.97 Å, 0.03
3: N4-C5-C6-N7 -29°; C5-C6-N7-C8 -61°; C6-N7-C8-O9 -15°; N7-C8-C10-C11 155°; C5-C6-N13-C14 -148°; N16 on C17 equatorial; Cl22 on C21 axial; hydrogen bond N13-H···O9 2.19 Å, 2.37
4: N4-C5-C6-N7 24°; C5-C6-N7-C8 164°; C6-N7-C8-O9 173°; N7-C8-C10-C11 -69°; C5-C6-N13-C14 -78°; N16 on C17 equatorial; Cl22 on C21 axial, 3.36

**Cc1nnc([C@H](O)CO)cc1NS(=O)(=O)c1csc(F)c1**

1: N4-C5-C6-O7 15°; C5-C6-O7-H26 -15°; C5-C6-C8-O9 178°; C6-C8-O9-H29 -49°; C10-C11-N12-S13 -28°; hydrogen bond O7-H···N4 2.00 Å; hydrogen bond O9-H···O7 2.27 Å, 0.00
2: N4-C5-C6-O7 -2°; C5-C6-O7-H26 6°; C5-C6-C8-O9 62°; C6-C8-O9-H29 51°; C10-C11-N12-S13 32°; hydrogen bond O7-H···N4 1.93 Å, 0.46
3: N4-C5-C6-O7 15°; C5-C6-O7-H26 -16°; C5-C6-C8-O9 177°; C6-C8-O9-H29 -49°; C10-C11-N12-S13 -60°; hydrogen bond O7-H···N4 2.00 Å; hydrogen bond O9-H···O7 2.26 Å, 0.94
4: N4-C5-C6-O7 179°; C5-C6-O7-H26 -164°; C5-C6-C8-O9 174°; C6-C8-O9-H29 83°; C10-C11-N12-S13 23°; hydrogen bond O7-H···O9 2.22 Å, 1.38
5: N4-C5-C6-O7 152°; C5-C6-O7-H26 171°; C5-C6-C8-O9 -72°; C6-C8-O9-H29 61°; C10-C11-N12-S13 27°; hydrogen bond O9-H···N4 2.04 Å, 1.63